## Computed tautomers (isolated molecules, 298.15 K, from a machine-learned potential, ±0.03 eV)

tautomer A: tautomer B; ΔH (A to B) (eV); ΔG (A to B) (eV)
CC(O)=NCNS(=O)(=O)c1cccc(N(C)C)c1: CC(=O)NCNS(=O)(=O)c1cccc(N(C)C)c1; -0.724; -0.700
C=C(O)NCNS(=O)(=O)c1cccc(N(C)C)c1: CC(=O)NCNS(=O)(=O)c1cccc(N(C)C)c1; -1.342; -1.332